## Calculated proton affinities (gas phase, 298.15 K, ±2 kJ/mol)

### CCNS(=O)(=O)c1cccc(CC)c1

ion formed: atom, proton affinity (kJ/mol)
CCNS(=O)(=[OH+])c1cccc(CC)c1: O, 843.4

### CCNS(=O)(=O)c1cccc(Cl)c1

CCNS(=O)(=[OH+])c1cccc(Cl)c1: O, 823.0

### CCNS(=O)(=O)c1cccc(N(C)C)c1

CCNS(=O)(=O)c1cccc([NH+](C)C)c1: N, 920.9
CCNS(=O)(=[OH+])c1cccc(N(C)C)c1: O, 859.2